Conformers of FC(F)(F)[C@H]1CC[C@]2(OC3CCC3)SCNC[C@@H]12 (calculated, isolated molecules, atoms numbered as in the SMILES, hydrogens last, ±0.1 kcal/mol):

conformer: shape | ΔE (kcal/mol)
1: F1-C2-C5-C6 57°; C7-C8-O9-C10 -59°; C8-O9-C10-C11 -153°; C7 on C8 equatorial; O9 on C8 axial; C5 on C18 equatorial | 0.00
2: F1-C2-C5-C6 57°; C7-C8-O9-C10 -70°; C8-O9-C10-C11 136°; C7 on C8 equatorial; O9 on C8 axial; C5 on C18 equatorial | 0.66
3: F1-C2-C5-C6 -61°; C7-C8-O9-C10 -59°; C8-O9-C10-C11 -153°; C7 on C8 equatorial; O9 on C8 axial; C5 on C18 equatorial | 2.78